Calculated conformers of N#C[C@H]1CC[C@H](C(F)F)C1=O (isolated molecules, atoms numbered as in the SMILES, hydrogens last, machine-learned potential, ±0.1 kcal/mol):

| conformer | shape | relative energy (kcal/mol) |
| --- | --- | --- |
| 1 | C5-C6-C7-F8 63° | 0.00 |
| 2 | C5-C6-C7-F8 -51° | 0.35 |
| 3 | C5-C6-C7-F8 165° | 2.42 |
| 4 | C5-C6-C7-F8 -63° | 2.81 |
| 5 | C5-C6-C7-F8 -179° | 3.65 |